Enthalpies of isomers of C18H29NO2 (calculated, isolated molecules, 298.15 K, ±0.013 eV)

| isomer | ΔH relative to the lowest isomer listed (eV) |
| --- | --- |
| C1C[C@@H]2[C@@H](O[C@@H]3CC[C@H]4CC[C@]45CNC[C@H]5C3)CO[C@@H]2C1 | 0.000 |
| C1C[C@H]2[C@@H](O[C@@H]3CC[C@@H]4CC[C@@]45CNC[C@H]5C3)CO[C@@H]2C1 | 0.471 |
| C1C[C@@H]2[C@H](C1)OC[C@@H]2O[C@H]1CC[C@@H]2CC[C@]23CNC[C@@H]3C1 | 0.102 |
| C1C[C@@H]2[C@H](C1)OC[C@@H]2O[C@@H]1CC[C@H]2CC[C@@]23CNC[C@@H]3C1 | 0.984 |